Conformers, computed (gas phase, atoms numbered as in the SMILES, hydrogens last, ±0.004 eV)

OB(O)[C@H]1CCC[C@@H]2CCC[C@@H]21:

conformer: shape | ΔE (eV)
1: H13-O1-B2-O3 179°; O1-B2-O3-H14 1°; O1-B2-C4-C5 21°; B2 on C4 axial; C9 on C8 equatorial; C11 on C12 axial | 0.000
2: H13-O1-B2-O3 0°; O1-B2-O3-H14 1°; O1-B2-C4-C5 -96°; B2 on C4 equatorial; C9 on C8 axial; C11 on C12 equatorial | 0.112
3: H13-O1-B2-O3 1°; O1-B2-O3-H14 -1°; O1-B2-C4-C5 -153°; B2 on C4 axial; C9 on C8 equatorial; C11 on C12 axial | 0.120
4: H13-O1-B2-O3 0°; O1-B2-O3-H14 0°; O1-B2-C4-C5 -58°; B2 on C4 axial; C9 on C8 equatorial; C11 on C12 axial | 0.188

OB(O)[C@H]1CCC[C@H]2CCCO[C@H]21:

1: H14-O1-B2-O3 -179°; O1-B2-O3-H15 -179°; O1-B2-C4-C5 -93°; B2 on C4 equatorial; C9 on C8 equatorial; O12 on C13 axial; C7 on C8 axial; C4 on C13 equatorial; hydrogen bond O1-H···O12 1.87 Å | 0.000
2: H14-O1-B2-O3 -2°; O1-B2-O3-H15 177°; O1-B2-C4-C5 176°; B2 on C4 equatorial; C9 on C8 equatorial; O12 on C13 axial; C7 on C8 axial; C4 on C13 equatorial | 0.007

OB(O)[C@H]1CCC[C@H]2CCSC[C@H]2NC1:

1: H16-O1-B2-O3 1°; O1-B2-O3-H17 0°; O1-B2-C4-C5 22°; C7 on C8 axial; N14 on C13 equatorial | 0.000
2: H16-O1-B2-O3 178°; O1-B2-O3-H17 1°; O1-B2-C4-C5 34° | 0.067
3: H16-O1-B2-O3 -180°; O1-B2-O3-H17 -1°; O1-B2-C4-C5 -139° | 0.126
4: H16-O1-B2-O3 179°; O1-B2-O3-H17 180°; O1-B2-C4-C5 -4°; C7 on C8 axial; N14 on C13 equatorial | 0.152
5: H16-O1-B2-O3 1°; O1-B2-O3-H17 0°; O1-B2-C4-C5 25° | 0.226

OB(O)[C@H]1CCC[C@@H]2CCSC[C@H]2NC1:

1: H16-O1-B2-O3 0°; O1-B2-O3-H17 179°; O1-B2-C4-C5 -170°; C7 on C8 equatorial; N14 on C13 equatorial | 0.000
2: H16-O1-B2-O3 -177°; O1-B2-O3-H17 1°; O1-B2-C4-C5 -114°; hydrogen bond O1-H···N14 1.88 Å | 0.009
3: H16-O1-B2-O3 1°; O1-B2-O3-H17 -1°; O1-B2-C4-C5 13°; C7 on C8 equatorial; N14 on C13 equatorial | 0.126
4: H16-O1-B2-O3 -179°; O1-B2-O3-H17 179°; O1-B2-C4-C5 -22°; C7 on C8 equatorial; N14 on C13 equatorial | 0.141

OB(O)[C@H]1CCC[C@H]2CNC[C@H](B(O)O)[C@@H]2C1:

1: H18-O1-B2-O3 3°; O1-B2-O3-H19 -1°; O1-B2-C4-C5 -174°; C11-C12-B13-O14 -10°; C12-B13-O14-H34 177°; C7 on C8 equatorial; B13 on C12 axial; C17 on C16 equatorial; hydrogen bond O15-H···O1 2.02 Å | 0.000
2: H18-O1-B2-O3 -180°; O1-B2-O3-H19 180°; O1-B2-C4-C5 -10°; C11-C12-B13-O14 147°; C12-B13-O14-H34 1°; C7 on C8 equatorial; B13 on C12 axial; C17 on C16 equatorial; hydrogen bond N10-H···O15 2.29 Å | 0.226
3: H18-O1-B2-O3 0°; O1-B2-O3-H19 180°; O1-B2-C4-C5 -124°; C11-C12-B13-O14 -53°; C12-B13-O14-H34 178°; C7 on C8 equatorial; B13 on C12 axial; C17 on C16 equatorial | 0.297
4: H18-O1-B2-O3 -1°; O1-B2-O3-H19 1°; O1-B2-C4-C5 151°; C11-C12-B13-O14 -44°; C12-B13-O14-H34 178°; C7 on C8 equatorial; B13 on C12 axial; C17 on C16 equatorial | 0.410

OB(O)[C@H]1CCC[C@H]2CNC[C@@H](B(O)O)[C@H]2C1:

1: H18-O1-B2-O3 180°; O1-B2-O3-H19 0°; O1-B2-C4-C5 170°; C11-C12-B13-O14 142°; C12-B13-O14-H34 171°; C7 on C8 equatorial; B13 on C12 equatorial; C17 on C16 axial | 0.000
2: H18-O1-B2-O3 -1°; O1-B2-O3-H19 -1°; O1-B2-C4-C5 175°; C11-C12-B13-O14 -45°; C12-B13-O14-H34 -178°; C7 on C8 equatorial; B13 on C12 equatorial; C17 on C16 axial | 0.077
3: H18-O1-B2-O3 0°; O1-B2-O3-H19 -180°; O1-B2-C4-C5 170°; C11-C12-B13-O14 5°; C12-B13-O14-H34 -180°; C7 on C8 equatorial; B13 on C12 equatorial; C17 on C16 axial | 0.111
4: H18-O1-B2-O3 0°; O1-B2-O3-H19 -3°; O1-B2-C4-C5 -18°; C11-C12-B13-O14 -37°; C12-B13-O14-H34 3°; C7 on C8 equatorial; B13 on C12 equatorial; C17 on C16 axial | 0.193
5: H18-O1-B2-O3 -180°; O1-B2-O3-H19 180°; O1-B2-C4-C5 -16°; C11-C12-B13-O14 -173°; C12-B13-O14-H34 177° | 0.364